**Reaction thermochemistry, computed (gas phase, 298.15 K, ±3 kJ/mol)**

reaction: heat of reaction (kJ/mol), ΔG (kJ/mol)
- C=COC(=O)Cc1cccs1 + water (O) = O=C(Cc1cccs1)OCCO: -44, 6
- C=COC(=O)Cc1cccs1 + hydrogen bromide (Br) = O=C(Cc1cccs1)OCCBr: -69, -22
- C=COC(=O)Cc1cccs1 + methane (C) = C=COC=O + 2-ethylthiophene (CCc1cccs1): 33, 24
- C=COC(=O)Cc1cccs1 + water (O) = vinyl alcohol (C=CO) + 2-carboxymethylthiophene (O=C(O)Cc1cccs1): 1, -4